# Computed conformers (gas phase, atoms numbered as in the SMILES, hydrogens last, machine-learned potential, ±0.4 kJ/mol)

## C#C[C@H]1C[C@@H](S(N)(=O)=O)C[C@@H](OC)N1

{"conformer": "1", "shape": "C4-C5-S6-N7 -176°; C5-S6-N7-H20 119°; C10-C11-O12-C13 -168°; C2 on C3 equatorial; S6 on C5 equatorial; O12 on C11 equatorial", "energy_above_the_lowest_kj_per_mol": 0.0}
{"conformer": "2", "shape": "C4-C5-S6-N7 -61°; C5-S6-N7-H20 117°; C10-C11-O12-C13 -167°; C2 on C3 equatorial; S6 on C5 equatorial; O12 on C11 equatorial", "energy_above_the_lowest_kj_per_mol": 0.3}
{"conformer": "3", "shape": "C4-C5-S6-N7 62°; C5-S6-N7-H20 118°; C10-C11-O12-C13 56°; C2 on C3 equatorial; S6 on C5 equatorial; O12 on C11 equatorial", "energy_above_the_lowest_kj_per_mol": 4.2}
{"conformer": "4", "shape": "C4-C5-S6-N7 -61°; C5-S6-N7-H20 -117°; C10-C11-O12-C13 56°; C2 on C3 equatorial; S6 on C5 equatorial; O12 on C11 equatorial", "energy_above_the_lowest_kj_per_mol": 4.8}
{"conformer": "5", "shape": "C4-C5-S6-N7 -175°; C5-S6-N7-H20 -117°; C10-C11-O12-C13 56°; C2 on C3 equatorial; S6 on C5 equatorial; O12 on C11 equatorial", "energy_above_the_lowest_kj_per_mol": 5.1}

## N#C/C=N/C(=O)Cc1ccc(N)cc1

{"conformer": "1", "shape": "C3-N4-C5-O6 84°; N4-C5-C7-C8 74°; C5-C7-C8-C9 -103°; C10-C11-N12-H20 -157°", "energy_above_the_lowest_kj_per_mol": 0.0}
{"conformer": "2", "shape": "C3-N4-C5-O6 84°; N4-C5-C7-C8 73°; C5-C7-C8-C9 -105°; C10-C11-N12-H20 26°", "energy_above_the_lowest_kj_per_mol": 0.1}

## N#C/C=N\C(=O)Cc1ccc(N)cc1

{"conformer": "1", "shape": "C3-N4-C5-O6 -81°; N4-C5-C7-C8 -77°; C5-C7-C8-C9 98°; C10-C11-N12-H20 -156°", "energy_above_the_lowest_kj_per_mol": 0.0}
{"conformer": "2", "shape": "C3-N4-C5-O6 -74°; N4-C5-C7-C8 -53°; C5-C7-C8-C9 -73°; C10-C11-N12-H20 -156°", "energy_above_the_lowest_kj_per_mol": 1.5}